Conformers, computed (gas phase, atoms numbered as in the SMILES, hydrogens last, from a machine-learned potential, ±0.4 kJ/mol)

NC(=O)[C@H](N)[C@@H]1CCNc2c1ccnc2Cl

conformer: shape, relative energy (kJ/mol)
- 1: H17-N1-C2-O3 5°; N1-C2-C4-N5 -14°; C2-C4-N5-H20 -86°; C2-C4-C6-C7 -155°, 0.00
- 2: H17-N1-C2-O3 170°; N1-C2-C4-N5 -158°; C2-C4-N5-H20 -31°; C2-C4-C6-C7 62°, 5.19
- 3: H17-N1-C2-O3 163°; N1-C2-C4-N5 6°; C2-C4-N5-H20 155°; C2-C4-C6-C7 -56°, 7.09
- 4: H17-N1-C2-O3 8°; N1-C2-C4-N5 -163°; C2-C4-N5-H20 -34°; C2-C4-C6-C7 56°, 7.84
- 5: H17-N1-C2-O3 -172°; N1-C2-C4-N5 -31°; C2-C4-N5-H20 -75°; C2-C4-C6-C7 -70°, 8.33

O=CBCc1ccc(C(F)(F)F)cc1

- 1: O1-C2-B3-C4 -88°; C2-B3-C4-C5 -91°; B3-C4-C5-C6 -86°; C7-C8-C9-F10 -150°, 0.00
- 2: O1-C2-B3-C4 5°; C2-B3-C4-C5 -94°; B3-C4-C5-C6 -88°; C7-C8-C9-F10 -22°, 1.07
- 3: O1-C2-B3-C4 77°; C2-B3-C4-C5 173°; B3-C4-C5-C6 61°; C7-C8-C9-F10 -85°, 3.05
- 4: O1-C2-B3-C4 -178°; C2-B3-C4-C5 178°; B3-C4-C5-C6 -90°; C7-C8-C9-F10 30°, 14.07

O=[N+]([O-])c1ccc(BCC(F)F)cc1

- 1: O1-N2-C4-C5 2°; C6-C7-B8-C9 0°; C7-B8-C9-C10 159°; B8-C9-C10-F11 179°, 0.00
- 2: O1-N2-C4-C5 179°; C6-C7-B8-C9 3°; C7-B8-C9-C10 -91°; B8-C9-C10-F11 -52°, 7.90

C(=C/[C@H]1CCCO1)/c1ccc2ccccc2n1

- 1: C1-C2-C3-C4 88°; C2-C1-C8-C9 168°, 0.00
- 2: C1-C2-C3-C4 90°; C2-C1-C8-C9 165°, 0.38

CC(=O)O[C@H]1C[C@@H](C(C)(C)C)CCC1=O

- 1: C1-C2-O4-C5 173°; C2-O4-C5-C6 166°; C6-C7-C8-C9 62°, 0.00
- 2: C1-C2-O4-C5 180°; C2-O4-C5-C6 87°; C6-C7-C8-C9 -59°, 6.28
- 3: C1-C2-O4-C5 -172°; C2-O4-C5-C6 -72°; C6-C7-C8-C9 -55°, 9.59
- 4: C1-C2-O4-C5 171°; C2-O4-C5-C6 161°; C6-C7-C8-C9 -47°, 16.35
- 5: C1-C2-O4-C5 -175°; C2-O4-C5-C6 -73°; C6-C7-C8-C9 -167°, 18.56

CN(C)CNC(=O)OCCO

- 1: C1-N2-C4-N5 170°; N2-C4-N5-C6 -60°; C4-N5-C6-O7 157°; N5-C6-O8-C9 159°; C6-O8-C9-C10 -74°; hydrogen bond O11-H···N2 1.98 Å, 0.00
- 2: C1-N2-C4-N5 168°; N2-C4-N5-C6 104°; C4-N5-C6-O7 11°; N5-C6-O8-C9 -173°; C6-O8-C9-C10 -78°; hydrogen bond O11-H···O7 1.88 Å, 4.53
- 3: C1-N2-C4-N5 70°; N2-C4-N5-C6 -104°; C4-N5-C6-O7 -10°; N5-C6-O8-C9 179°; C6-O8-C9-C10 86°, 9.97
- 4: C1-N2-C4-N5 -169°; N2-C4-N5-C6 -99°; C4-N5-C6-O7 167°; N5-C6-O8-C9 -176°; C6-O8-C9-C10 -85°; hydrogen bond O11-H···O7 1.90 Å, 11.23
- 5: C1-N2-C4-N5 -61°; N2-C4-N5-C6 -98°; C4-N5-C6-O7 180°; N5-C6-O8-C9 179°; C6-O8-C9-C10 -84°, 12.68